## Reaction thermochemistry (computed, isolated molecules, 298.15 K, machine-learned potential, ±0.6 kcal/mol)

| reaction | ΔH (kcal/mol) | Gibbs energy of reaction (kcal/mol) |
| --- | --- | --- |
| CC(C)C(Cl)CC#N -> CC(C)=CCC#N + Cl | 14.1 | 2.6 |
| CC(C)C(Cl)CC#N + O -> CC(C)C(Cl)CC(N)=O | -18.0 | -6.8 |
| CC(C)C(Cl)CC#N + ClCl -> CC(C)(Cl)C(Cl)CC#N + Cl | -30.5 | -29.6 |
| CC(C)C(Cl)CC#N + O -> CC(C)C(O)CC#N + Cl | 3.8 | 4.3 |